**Isomers, calculated (gas phase, 298.15 K)**

C15H14O2 (±3 kJ/mol):

isomer: ΔH relative to the lowest isomer listed (kJ/mol)
C=C(CO/C=C\c1ccco1)c1ccccc1: 252
CC(=O)Oc1cccc2ccc(C3CC3)cc12: 78
CC(=O)Oc1ccc(-c2ccc(C)cc2)cc1: 4
COC(=O)c1ccc(-c2ccc(C)cc2)cc1: 0

C13H13NO3 (±3 kJ/mol):

C=C/C=C/O[C@H](C=C)c1ccc([N+](=O)[O-])cc1: 486
C#CCC[C@H](CC=O)c1ccc([N+](=O)[O-])cc1: 475
O=C(/C=C/c1ccc([N+](=O)[O-])cc1)CC1CC1: 420
CC(=O)C[C@H]1C=C(c2ccc([N+](=O)[O-])cc2)C1: 404
C#CCCC(=O)OC(=O)Cc1ccc(N)cc1: 138
C=C[C@H](OC(=O)CCO)c1ccc(C#N)cc1: 97
OC(O)(COc1ccccc1)c1ccncc1: 73
CC(=O)Oc1cc(-c2ccccc2)oc1CN: 73
CC(=O)CC(=O)C[C@H](O)c1ccc(C#N)cc1: 58
COC(=O)c1oc(N)cc1Cc1ccccc1: 54
OC(O)(Cc1ccncc1)Oc1ccccc1: 33
Cc1ccc(CC(=O)OC(=O)CCC#N)cc1: 0

C10H10N2O2 (±1 kJ/mol):

N#C[C@H]1Cc2c[nH]cc2C[C@H]1C(=O)O: 0
N#C[C@H]1Cc2c[nH]cc2C[C@@H]1C(=O)O: 0

C11H22N2O3S2 (±1.2 kJ/mol):

CS[C@H]1C[C@H]2CNCN[C@]2(O[C@@H](C)S(C)(=O)=O)C1: 21
CS[C@H]1C[C@@H]2CNCN[C@]2(O[C@H](C)S(C)(=O)=O)C1: 14
CS[C@H]1C[C@H]2CNCN[C@@]2(O[C@@H](C)S(C)(=O)=O)C1: 3
CS[C@H]1C[C@H]2CNCN[C@@]2(O[C@H](C)S(C)(=O)=O)C1: 0

C12H11N3O2 (±3 kJ/mol):

C=C[C@H](C#N)N/C=C/c1ccc([N+](=O)[O-])cc1: 420
COC(=O)[C@](N)(C#N)Cc1ccc(C#N)cc1: 58
CC(=O)NCC(=O)/N=C/c1ccc(C#N)cc1: 19
CC(=O)N[C@](O)(C#N)Cc1ccc(C#N)cc1: 14
N#Cc1ccc(C[C@](N)(C#N)CC(=O)O)cc1: 0

C9H12FN5O3 (±1.2 kJ/mol):

COC(=O)[C@H](O)C[C@@H]1NCc2nnc(F)nc2N1: 2
COC(=O)[C@H](O)C[C@H]1NCc2nnc(F)nc2N1: 0